Torsional energies, calculated (isolated molecules, the rest relaxed at each angle, atoms numbered as in the SMILES, hydrogens last, ±0.004 eV):

N#CCC=S:

C2-C3-C4-S5 angle (degrees): energy (eV)
- -165: 0.022
- -150: 0.007
- -135: 0.000
- -120: 0.007
- -105: 0.028
- -90: 0.059
- -75: 0.090
- -60: 0.102
- -45: 0.087
- -30: 0.055
- -15: 0.027
- 0: 0.017
- 15: 0.027
- 30: 0.055
- 45: 0.087
- 60: 0.102
- 75: 0.090
- 90: 0.059
- 105: 0.028
- 120: 0.007
- 135: 0.000
- 150: 0.007
- 165: 0.022
- 180: 0.030

CC(C)(C)C=C=O:

C1-C2-C5-C6 angle (degrees): energy (eV)
- -165: 0.052
- -150: 0.027
- -135: 0.007
- -120: 0.000
- -105: 0.008
- -90: 0.028
- -75: 0.053
- -60: 0.066
- -45: 0.051
- -30: 0.026
- -15: 0.007
- 0: 0.000
- 15: 0.007
- 30: 0.026
- 45: 0.051
- 60: 0.066
- 75: 0.053
- 90: 0.028
- 105: 0.008
- 120: 0.000
- 135: 0.007
- 150: 0.027
- 165: 0.052
- 180: 0.066

N#Cc1ccc(C(=O)[C@@H]2CO2)cc1:

C6-C7-C9-C10 angle (degrees): energy (eV)
- -165: 0.064
- -150: 0.069
- -135: 0.059
- -120: 0.058
- -105: 0.070
- -90: 0.098
- -75: 0.140
- -60: 0.182
- -45: 0.205
- -30: 0.205
- -15: 0.194
- 0: 0.135
- 15: 0.057
- 30: 0.013
- 45: 0.000
- 60: 0.007
- 75: 0.024
- 90: 0.043
- 105: 0.056
- 120: 0.058
- 135: 0.052
- 150: 0.052
- 165: 0.060
- 180: 0.065

C[Si](C)(C)CS:

C1-Si2-C5-S6 angle (degrees): energy (eV)
- -165: 0.011
- -150: 0.048
- -135: 0.088
- -120: 0.108
- -105: 0.086
- -90: 0.046
- -75: 0.011
- -60: 0.000
- -45: 0.012
- -30: 0.049
- -15: 0.088
- 0: 0.108
- 15: 0.088
- 30: 0.049
- 45: 0.012
- 60: 0.000
- 75: 0.011
- 90: 0.046
- 105: 0.086
- 120: 0.108
- 135: 0.088
- 150: 0.048
- 165: 0.011
- 180: 0.000